**Vibrations (computed, gas phase, harmonic)**

CC(=O)/C=C(\O)c1ccc(C#N)cc1, C11H9NO2

Frequencies (harmonic, cm-1): 29, 55, 67, 92, 126, 138, 167, 243, 261, 288, 389, 406, 411, 459, 523, 543, 558, 595, 609, 653, 688, 747, 767, 793, 851, 852, 871, 945, 960, 982, 999, 999, 1039, 1050, 1099, 1134, 1201, 1216, 1232, 1304, 1312, 1337, 1396, 1404, 1435, 1465, 1479, 1485, 1545, 1606, 1652, 1664, 1693, 2282, 3048, 3118, 3130, 3169, 3202, 3208, 3216, 3228, 3235
Zero-point energy: 109.6 kcal/mol
Entropy at 298.15 K (vibrations below 60 cm^-1 counted as 60): 471.3 J/(mol K)
Rotational constants (GHz): 2.527, 0.282, 0.255

CC(=O)/C=C(/O)c1ccc(C(F)(F)F)cc1, C11H9F3O2

Frequencies (harmonic, cm-1): 2, 32, 38, 54, 115, 120, 144, 168, 200, 229, 243, 302, 370, 391, 403, 409, 430, 467, 534, 582, 583, 590, 607, 631, 655, 673, 739, 767, 806, 856, 859, 866, 950, 968, 980, 994, 1037, 1042, 1089, 1126, 1131, 1179, 1189, 1206, 1211, 1253, 1300, 1333, 1342, 1358, 1391, 1434, 1440, 1475, 1485, 1557, 1622, 1664, 1685, 1752, 3042, 3111, 3166, 3184, 3184, 3211, 3211, 3224, 3816
Zero-point energy: 113.2 kcal/mol
Entropy at 298.15 K (vibrations below 60 cm^-1 counted as 60): 515.2 J/(mol K)
Rotational constants (GHz): 1.155, 0.247, 0.222

CC(=O)/C=C(\O)c1ccc(C(F)(F)F)cc1, C11H9F3O2

Frequencies (harmonic, cm-1): 2, 33, 51, 69, 88, 124, 136, 183, 219, 229, 287, 362, 380, 397, 410, 427, 481, 511, 581, 584, 588, 608, 642, 694, 697, 759, 781, 796, 850, 855, 873, 945, 959, 984, 999, 1000, 1036, 1050, 1090, 1103, 1133, 1181, 1208, 1210, 1224, 1308, 1326, 1343, 1358, 1396, 1403, 1436, 1468, 1480, 1485, 1556, 1624, 1655, 1671, 1693, 3048, 3118, 3137, 3168, 3203, 3206, 3219, 3225, 3233
Zero-point energy: 113.8 kcal/mol
Entropy at 298.15 K (vibrations below 60 cm^-1 counted as 60): 508.3 J/(mol K)
Rotational constants (GHz): 1.747, 0.193, 0.180